## Computed electron affinities of radicals (gas phase, 298.15 K, from a machine-learned potential, ±0.4 kcal/mol)

radical,anion,electron affinity (kcal/mol)
[CH2]C(=O)N(C)C[SiH3],[CH2-]C(=O)N(C)C[SiH3],38.9